Computed geometry and vibrations (isolated molecules, Å, at the energy minimum)

C=C[C@@H]1CCSC[C@]1(C(=O)Oc1ncnnc1Cl)[C@@](C)(CF)CCl, C15H18Cl2FN3O2S:

Frequencies (harmonic, cm-1): 26, 41, 50, 73, 80, 87, 97, 109, 120, 122, 144, 156, 163, 172, 218, 226, 246, 263, 274, 280, 290, 303, 317, 325, 332, 352, 379, 397, 406, 431, 442, 456, 515, 524, 546, 580, 590, 608, 667, 683, 701, 717, 734, 770, 774, 779, 813, 843, 870, 888, 896, 907, 937, 951, 952, 961, 965, 971, 1012, 1024, 1031, 1034, 1051, 1075, 1086, 1110, 1128, 1138, 1151, 1173, 1184, 1186, 1209, 1232, 1242, 1270, 1288, 1297, 1302, 1309, 1316, 1328, 1334, 1341, 1344, 1366, 1391, 1422, 1436, 1439, 1465, 1476, 1484, 1486, 1494, 1500, 1512, 1524, 1544, 1592, 1687, 1801, 3046, 3053, 3060, 3080, 3082, 3098, 3102, 3111, 3113, 3128, 3134, 3139, 3144, 3146, 3155, 3193, 3220, 3241
Zero-point energy: 202.4 kcal/mol
Entropy at 298.15 K (vibrations below 60 cm^-1 counted as 60): 668.0 J/(mol K)
Rotational constants (GHz): 0.307, 0.148, 0.119

42
C=C[C@@H]1CCSC[C@]1(C(=O)Oc1ncnnc1Cl)[C@@](C)(CF)CCl C15H18Cl2FN3O2S
C 1.512 0.217 -2.136
N -3.804 4.428 -0.057
H 0.116 -1.339 -1.710
C 0.408 -0.246 0.128
C 2.025 -1.915 -1.012
O -1.477 0.578 -1.162
H 3.047 1.728 -2.262
H 1.302 -2.700 1.084
S 2.324 1.817 -0.041
H 0.732 0.939 -2.377
H 2.316 -0.261 1.138
C 2.023 -3.092 -1.635
O -0.734 1.850 0.530
C 0.682 -2.168 1.794
H -1.955 -1.549 -0.353
C -1.785 2.693 0.303
H 1.196 0.918 1.798
C 2.720 0.949 -1.575
H 2.889 -1.654 -0.411
H -0.607 0.223 2.658
H 1.185 -3.403 -2.244
H -1.538 -1.257 2.881
H 2.851 -3.779 -1.537
C -0.679 0.744 -0.284
Cl -0.523 3.660 -1.904
H 1.298 -1.582 2.468
C 0.954 -0.873 -1.195
N -2.758 2.675 1.168
F -0.722 -3.134 -0.425
C -3.739 3.564 0.941
H -2.057 -0.055 1.705
N -2.797 4.441 -0.938
H 3.561 0.276 -1.418
C -1.350 -2.149 0.324
H 1.798 -0.277 -3.067
C -1.185 -0.541 2.142
H -4.563 3.580 1.639
Cl -0.071 -3.431 2.816
C 1.549 0.463 0.875
C -1.801 3.599 -0.774
C -0.350 -1.280 1.086
H -1.993 -2.656 1.040

C=C[C@@H]1CCSC[C@]1(C(=O)Oc1ncnnc1Cl)[C@](C)(CF)CCl, C15H18Cl2FN3O2S:

Frequencies (harmonic, cm-1): 25, 39, 47, 62, 86, 89, 104, 109, 118, 125, 137, 159, 162, 200, 216, 230, 264, 274, 286, 289, 291, 304, 315, 318, 340, 347, 372, 390, 412, 430, 442, 461, 471, 520, 546, 587, 604, 612, 670, 688, 705, 717, 740, 764, 772, 777, 810, 833, 866, 884, 904, 916, 939, 948, 956, 962, 971, 974, 992, 1021, 1031, 1040, 1052, 1070, 1090, 1120, 1128, 1140, 1151, 1164, 1180, 1184, 1216, 1242, 1248, 1263, 1284, 1290, 1306, 1315, 1321, 1326, 1331, 1342, 1343, 1366, 1393, 1413, 1436, 1442, 1464, 1469, 1481, 1487, 1493, 1502, 1516, 1521, 1543, 1593, 1685, 1805, 3042, 3053, 3054, 3080, 3092, 3094, 3095, 3111, 3119, 3135, 3137, 3141, 3144, 3147, 3152, 3191, 3220, 3233
Zero-point energy: 202.4 kcal/mol
Entropy at 298.15 K (vibrations below 60 cm^-1 counted as 60): 665.8 J/(mol K)
Rotational constants (GHz): 0.286, 0.160, 0.127

42
C=C[C@@H]1CCSC[C@]1(C(=O)Oc1ncnnc1Cl)[C@](C)(CF)CCl C15H18Cl2FN3O2S
H 1.776 -0.980 -1.212
N 3.526 1.481 4.418
C -2.022 0.264 -2.124
C -0.674 2.194 -1.365
O -0.116 1.184 1.578
C 3.187 0.230 4.163
H 1.321 -2.369 0.508
C -0.094 -0.142 -0.461
H -2.182 -2.253 1.406
H -2.789 -1.087 0.232
S 1.796 1.205 -2.052
H 3.403 -0.491 4.937
C 2.715 2.019 2.353
C -0.659 -1.537 0.065
C 0.333 2.160 -2.502
N 2.602 -0.229 3.044
H -0.104 1.762 -3.418
H -0.216 2.668 -0.496
F -0.132 -3.481 1.323
H 0.696 3.163 -2.719
H -1.623 -2.044 -1.828
H -1.827 -0.535 1.610
H -1.483 -0.079 -3.000
O 1.823 0.239 0.957
H 0.531 -0.792 -2.421
H -3.937 0.620 -1.317
C -1.223 0.806 -0.971
H -3.896 -0.064 -3.033
C -1.046 -2.526 -1.049
Cl 0.302 -3.387 -1.856
H -1.529 2.806 -1.659
Cl 2.439 3.213 1.164
H -1.646 -3.311 -0.601
C 0.492 0.535 0.776
H 0.489 -1.679 1.918
N 3.280 2.399 3.477
C -3.354 0.272 -2.161
C -1.947 -1.330 0.878
C 0.977 -0.325 -1.547
H -1.907 0.974 -0.141
C 2.365 0.673 2.135
C 0.356 -2.225 0.986

C=C[C@@H]1CCSC[C@@H]1NC[C@@H]1N[C@H]1C(=O)Nc1ccccn1, C16H22N4OS:

Frequencies (harmonic, cm-1): 12, 18, 32, 40, 60, 62, 87, 99, 102, 137, 162, 187, 217, 226, 245, 264, 273, 302, 312, 319, 363, 376, 396, 416, 448, 497, 528, 548, 593, 611, 628, 632, 637, 676, 691, 744, 751, 758, 768, 792, 794, 828, 833, 850, 858, 884, 909, 929, 930, 956, 973, 984, 998, 1007, 1013, 1016, 1022, 1028, 1043, 1049, 1065, 1070, 1075, 1101, 1113, 1121, 1133, 1150, 1166, 1177, 1197, 1212, 1227, 1232, 1243, 1245, 1269, 1290, 1293, 1309, 1314, 1316, 1324, 1332, 1341, 1351, 1367, 1379, 1405, 1420, 1458, 1465, 1470, 1474, 1478, 1493, 1499, 1507, 1520, 1566, 1630, 1645, 1693, 1743, 2952, 2981, 3007, 3031, 3034, 3040, 3048, 3079, 3103, 3107, 3130, 3152, 3154, 3178, 3180, 3196, 3218, 3238, 3255, 3478, 3500, 3612
Zero-point energy: 232.3 kcal/mol
Entropy at 298.15 K (vibrations below 60 cm^-1 counted as 60): 630.9 J/(mol K)
Rotational constants (GHz): 0.598, 0.097, 0.088

44
C=C[C@@H]1CCSC[C@@H]1NC[C@@H]1N[C@H]1C(=O)Nc1ccccn1 C16H22N4OS
H 2.612 1.388 -1.537
C 0.844 -1.100 0.077
C 1.234 -4.098 3.402
H 1.985 -4.282 2.654
N 0.321 -2.192 2.138
H -0.416 -1.506 2.174
H -2.977 2.269 -3.091
H -1.653 2.041 -5.178
H -3.498 1.491 0.596
H -0.002 -5.173 6.372
H -1.492 3.658 -4.497
N 1.368 -1.298 -1.280
C 0.328 -3.048 3.244
H -3.466 1.097 -1.205
C 1.818 1.136 -0.819
C -1.267 2.603 -4.329
S 0.526 2.379 -4.368
H -1.696 3.057 0.345
C 0.897 3.295 -2.858
N -0.630 -2.754 4.124
H 1.976 3.231 -2.723
C -2.064 2.532 -0.531
H 0.358 0.768 -2.152
C 1.998 -0.305 -0.418
H -1.541 3.952 -1.994
H 0.446 3.329 -0.773
H 1.791 -5.700 4.703
C -3.061 1.663 -0.378
N 0.480 1.349 -1.329
O 2.084 -2.951 0.892
C 1.113 -4.874 4.544
H 2.962 -0.568 0.001
H 1.963 1.770 0.059
H -1.509 -3.250 5.907
H 0.640 4.347 -3.001
C -1.896 2.124 -3.028
H -0.122 -0.617 0.125
H 1.928 -2.147 -1.255
C 0.120 -4.587 5.474
C -0.722 -3.516 5.214
H -1.723 1.053 -2.906
C 0.155 2.727 -1.641
C -1.367 2.882 -1.814
C 1.157 -2.176 1.061